Reaction thermochemistry, calculated (gas phase, 298.15 K, machine-learned potential, ±3 kJ/mol)

reaction: type; heat of reaction (kJ/mol)
CSCC=NO + ClCl -> CSC(Cl)C=NO + Cl: chlorination of a saturated carbon; -109.9
CSCC=NO + C -> CC=NO + CSC: exchange of groups with methane; 13.4
C[Si](C)(C)C(CC(F)(F)F)=NO + [H][H] -> C[Si](C)(C)C(CC(F)(F)F)NO: hydrogenation of the C=N bond; -50.4
C[Si](C)(C)C(CC(F)(F)F)=NO + C -> CCC(F)(F)F + C[Si](C)(C)C=NO: exchange of groups with methane; 15.1
C[Si](C)(C)C(CS(C)(=O)=O)=NO + C -> CCS(C)(=O)=O + C[Si](C)(C)C=NO: exchange of groups with methane; 32.3
C[Si](C)(C)C(CS(C)(=O)=O)=NO + [H][H] -> C[Si](C)(C)C(CS(C)(=O)=O)NO: hydrogenation of the C=N bond; -43.0
C[Si](C)(C)CC(C#N)=NO + ClCl -> C[Si](C)(C)C(Cl)C(C#N)=NO + Cl: chlorination of a saturated carbon; -100.7
C[Si](C)(C)CC(C#N)=NO + ClCl -> C[Si](C)(CCl)CC(C#N)=NO + Cl: chlorination of a saturated carbon; -105.5
Cc1ccc(CC(=NO)B(O)O)cc1 + O[N+](=O)[O-] -> Cc1ccc(CC(=NO)B(O)O)cc1[N+](=O)[O-] + O: nitration of the aromatic ring with nitric acid; -123.5
Cc1ccc(CC(=NO)B(O)O)cc1 + ClCl -> Cc1ccc(C(Cl)C(=NO)B(O)O)cc1 + Cl: chlorination of a saturated carbon; -107.0
Cc1ccc(CC=NO)cc1 + ClCl -> ON=CCc1ccc(CCl)cc1 + Cl: chlorination of a saturated carbon; -113.5
Cc1ccc(CC=NO)cc1 + ClCl -> Cc1ccc(CC=NO)cc1Cl + Cl: chlorination of the aromatic ring; -126.6
N#CC(Cc1ccc(C(F)(F)F)cc1)=NO + ClCl -> N#CC(=NO)C(Cl)c1ccc(C(F)(F)F)cc1 + Cl: chlorination of a saturated carbon; -106.5
N#CC(Cc1ccc(C(F)(F)F)cc1)=NO + C -> CCc1ccc(C(F)(F)F)cc1 + N#CC=NO: exchange of groups with methane; 28.8
N#CCC(C=O)=NO + [H][H] -> N#CCC(C=O)NO: hydrogenation of the C=N bond; -60.3
N#CCC(C=O)=NO + ClCl -> N#CC(Cl)C(C=O)=NO + Cl: chlorination of a saturated carbon; -81.9
N#CCC(CC(F)F)=NO + O -> NC(=O)CC(CC(F)F)=NO: addition of water to the C≡N bond; -81.9
N#CCC(CC(F)F)=NO + C -> CCC#N + ON=CCC(F)F: exchange of groups with methane; 21.0
N#CCC(Cc1ccc([N+](=O)[O-])cc1)=NO + ClCl -> N#CCC(=NO)C(Cl)c1ccc([N+](=O)[O-])cc1 + Cl: chlorination of a saturated carbon; -105.0
N#CCC(Cc1ccc([N+](=O)[O-])cc1)=NO + ClCl -> N#CCC(Cc1ccc([N+](=O)[O-])cc1Cl)=NO + Cl: chlorination of the aromatic ring; -116.4
N#CCCC=NO + C -> C#N + CCCC=NO: exchange of groups with methane; 40.3
N#CCCC=NO + O -> NC(=O)CCC=NO: addition of water to the C≡N bond; -73.7
N#Cc1ccc(C(CCF)=NO)cc1 + ClCl -> N#Cc1ccc(C(=NO)C(Cl)CF)cc1 + Cl: chlorination of a saturated carbon; -104.1
N#Cc1ccc(C(CCF)=NO)cc1 + C -> CCC(=NO)c1ccc(C#N)cc1 + CF: exchange of groups with methane; 24.6